Isomers, calculated (gas phase, 298.15 K, machine-learned potential, ±1 kJ/mol)

C6H12BNO2

{"isomer": "C=C(CB(O)O)[C@@H]1C[C@@H]1N", "delta_h_relative_to_the_lowest_isomer_listed_kj_per_mol": 0}
{"isomer": "C=C(CB(O)O)[C@@H]1C[C@H]1N", "delta_h_relative_to_the_lowest_isomer_listed_kj_per_mol": 11}

C12H21N3SSi

{"isomer": "C[Si](C)(C)[C@@]1(Cc2nncs2)NCC[C@@H]2C[C@@H]21", "delta_h_relative_to_the_lowest_isomer_listed_kj_per_mol": 0}
{"isomer": "C[Si](C)(C)[C@@]1(Cc2nncs2)NCC[C@H]2C[C@H]21", "delta_h_relative_to_the_lowest_isomer_listed_kj_per_mol": 3}
{"isomer": "C[Si](C)(C)[C@@]1(Cc2nncs2)NCC[C@H]2C[C@@H]21", "delta_h_relative_to_the_lowest_isomer_listed_kj_per_mol": 119}
{"isomer": "C[Si](C)(C)[C@@]1(Cc2nncs2)NCC[C@@H]2C[C@H]21", "delta_h_relative_to_the_lowest_isomer_listed_kj_per_mol": 120}